**Deprotonation enthalpy by substituent, calculated (isolated molecules, 298.15 K, from a machine-learned potential, ±0.6 kcal/mol)**

substituent	molecule	product	deprotonation enthalpy (kcal/mol)
nitro	O=C(NC(F)[N+](=O)[O-])c1ccccc1	O=C(N[C-](F)[N+](=O)[O-])c1ccccc1	349.3
formyl	O=CC(F)NC(=O)c1ccccc1	O=C[C-](F)NC(=O)c1ccccc1	353.1
cyano	N#CC(F)NC(=O)c1ccccc1	N#C[C-](F)NC(=O)c1ccccc1	357.3
acetyl	CC(=O)C(F)NC(=O)c1ccccc1	CC(=O)[C-](F)NC(=O)c1ccccc1	358.3
carboxy	O=C(NC(F)C(=O)O)c1ccccc1	O=C(N[C-](F)C(=O)O)c1ccccc1	358.4
methylsulfonyl	CS(=O)(=O)C(F)NC(=O)c1ccccc1	CS(=O)(=O)[C-](F)NC(=O)c1ccccc1	358.9
methoxycarbonyl	COC(=O)C(F)NC(=O)c1ccccc1	COC(=O)[C-](F)NC(=O)c1ccccc1	361.6
carbamoyl	NC(=O)C(F)NC(=O)c1ccccc1	NC(=O)[C-](F)NC(=O)c1ccccc1	364.0